## Tautomeric equilibria, computed (isolated molecules, 298.15 K, machine-learned potential, ±1.6 kJ/mol)

{"tautomer_a": "O=CCCC(=O)B(O)O", "tautomer_b": "O=C(CC=CO)B(O)O", "delta_h_a_to_b_kj_per_mol": 35.6, "delta_g_a_to_b_kj_per_mol": 32.5}
{"tautomer_a": "O=CCCC(=O)B(O)O", "tautomer_b": "OC=CC=C(O)B(O)O", "delta_h_a_to_b_kj_per_mol": 30.5, "delta_g_a_to_b_kj_per_mol": 28.4}
{"tautomer_a": "O=CCCC(=O)B(O)O", "tautomer_b": "O=CCC=C(O)B(O)O", "delta_h_a_to_b_kj_per_mol": 12.7, "delta_g_a_to_b_kj_per_mol": 8.9}
{"tautomer_a": "O=CCCC(=O)Br", "tautomer_b": "OC=CC=C(O)Br", "delta_h_a_to_b_kj_per_mol": 99.9, "delta_g_a_to_b_kj_per_mol": 101.5}
{"tautomer_a": "O=CCCC(=O)Br", "tautomer_b": "O=CCC=C(O)Br", "delta_h_a_to_b_kj_per_mol": 81.5, "delta_g_a_to_b_kj_per_mol": 83.9}
{"tautomer_a": "O=CCCC(=O)Br", "tautomer_b": "O=C(Br)CC=CO", "delta_h_a_to_b_kj_per_mol": 36.9, "delta_g_a_to_b_kj_per_mol": 39.0}
{"tautomer_a": "O=CCCC(=O)C(F)F", "tautomer_b": "O=C(CC=CO)C(F)F", "delta_h_a_to_b_kj_per_mol": 38.1, "delta_g_a_to_b_kj_per_mol": 37.9}
{"tautomer_a": "O=CCCC(=O)C(F)F", "tautomer_b": "O=CCCC(O)=C(F)F", "delta_h_a_to_b_kj_per_mol": 66.6, "delta_g_a_to_b_kj_per_mol": 64.6}
{"tautomer_a": "O=CCCC(=O)C(F)F", "tautomer_b": "O=CCC=C(O)C(F)F", "delta_h_a_to_b_kj_per_mol": 31.1, "delta_g_a_to_b_kj_per_mol": 28.5}
{"tautomer_a": "O=CCCC(=O)C(F)F", "tautomer_b": "OC=CC=C(O)C(F)F", "delta_h_a_to_b_kj_per_mol": 52.1, "delta_g_a_to_b_kj_per_mol": 52.0}
{"tautomer_a": "O=CCCC(=O)C=O", "tautomer_b": "O=CC=CC(O)C=O", "delta_h_a_to_b_kj_per_mol": 40.4, "delta_g_a_to_b_kj_per_mol": 41.5}
{"tautomer_a": "O=CCCC(=O)C=O", "tautomer_b": "O=CC(O)=CC=CO", "delta_h_a_to_b_kj_per_mol": 14.6, "delta_g_a_to_b_kj_per_mol": 17.6}
{"tautomer_a": "O=CCCC(=O)C=O", "tautomer_b": "O=CCC=C(O)C=O", "delta_h_a_to_b_kj_per_mol": 23.4, "delta_g_a_to_b_kj_per_mol": 26.0}
{"tautomer_a": "O=CCCC(=O)C=O", "tautomer_b": "O=CC=CC(O)=CO", "delta_h_a_to_b_kj_per_mol": 20.4, "delta_g_a_to_b_kj_per_mol": 26.0}